Conformers (computed, isolated molecules, atoms numbered as in the SMILES, hydrogens last, from a machine-learned potential, ±0.1 kcal/mol):

**O=C[C@@H]1CN[C@@H]2Cc3ncnnc3[C@@H]2C1**

conformer,shape,ΔE (kcal/mol)
1,O1-C2-C3-C4 1°; C2 on C3 equatorial; C7 on C6 axial; C13 on C14 equatorial,0.00
2,O1-C2-C3-C4 113°; C2 on C3 equatorial; C7 on C6 axial; C13 on C14 equatorial,0.22
3,O1-C2-C3-C4 -10°,1.48
4,O1-C2-C3-C4 -9°,1.61
5,O1-C2-C3-C4 9°,1.96

**O=C[C@@H]1CN[C@@H]2Cc3ncnnc3[C@H]2C1**

conformer,shape,ΔE (kcal/mol)
1,O1-C2-C3-C4 5°; C2 on C3 axial; C7 on C6 equatorial; C13 on C14 equatorial,0.00
2,O1-C2-C3-C4 138°; C2 on C3 axial; C7 on C6 equatorial; C13 on C14 equatorial,0.01
3,O1-C2-C3-C4 123°; C2 on C3 axial; C7 on C6 equatorial; C13 on C14 equatorial,1.12

**O=C[C@@H]1CN[C@H]2Cc3ncnnc3[C@@H]2C1**

conformer,shape,ΔE (kcal/mol)
1,O1-C2-C3-C4 -1°; C2 on C3 equatorial; C7 on C6 equatorial; C13 on C14 equatorial,0.00
2,O1-C2-C3-C4 121°; C2 on C3 equatorial; C7 on C6 equatorial; C13 on C14 equatorial,0.75
3,O1-C2-C3-C4 120°; C2 on C3 equatorial; C7 on C6 equatorial; C13 on C14 equatorial,1.69
4,O1-C2-C3-C4 -13°,3.69
5,O1-C2-C3-C4 118°,4.62

**O=C[C@@H]1CN[C@H]2Cc3ncnnc3[C@H]2C1**

conformer,shape,ΔE (kcal/mol)
1,O1-C2-C3-C4 5°; C2 on C3 equatorial; C7 on C6 equatorial; C13 on C14 axial,0.00
2,O1-C2-C3-C4 115°; C2 on C3 equatorial; C7 on C6 equatorial; C13 on C14 axial,0.21
3,O1-C2-C3-C4 0°; C2 on C3 axial; C7 on C6 axial; C13 on C14 equatorial,0.57
4,O1-C2-C3-C4 -105°; C2 on C3 equatorial; C7 on C6 equatorial; C13 on C14 axial,1.07
5,O1-C2-C3-C4 139°; C2 on C3 axial; C7 on C6 axial; C13 on C14 equatorial,1.10

**CP(C)c1nc(O)c(C(=O)OC(C)(C)C)c2occc12**

conformer,shape,ΔE (kcal/mol)
1,C1-P2-C4-N5 8°; N5-C6-O7-H27 -180°; C6-C8-C9-O10 0°; C8-C9-O11-C12 -180°; C9-O11-C12-C13 -63°; hydrogen bond O7-H···O10 1.70 Å,0.00
2,C1-P2-C4-N5 65°; N5-C6-O7-H27 -180°; C6-C8-C9-O10 1°; C8-C9-O11-C12 -179°; C9-O11-C12-C13 -180°; hydrogen bond O7-H···O10 1.71 Å,0.13
3,C1-P2-C4-N5 -110°; N5-C6-O7-H27 180°; C6-C8-C9-O10 178°; C8-C9-O11-C12 178°; C9-O11-C12-C13 63°,4.12

**COCCc1cccc(N)c1**

conformer,shape,ΔE (kcal/mol)
1,C1-O2-C3-C4 -180°; O2-C3-C4-C5 -180°; C3-C4-C5-C6 91°; C8-C9-N10-H22 156°,0.00
2,C1-O2-C3-C4 -179°; O2-C3-C4-C5 -179°; C3-C4-C5-C6 -88°; C8-C9-N10-H22 157°,0.06
3,C1-O2-C3-C4 -175°; O2-C3-C4-C5 70°; C3-C4-C5-C6 102°; C8-C9-N10-H22 -157°,0.30
4,C1-O2-C3-C4 177°; O2-C3-C4-C5 -70°; C3-C4-C5-C6 79°; C8-C9-N10-H22 155°,0.63
5,C1-O2-C3-C4 77°; O2-C3-C4-C5 177°; C3-C4-C5-C6 91°; C8-C9-N10-H22 27°,1.10